Reaction energies, calculated (isolated molecules, 298.15 K, machine-learned potential, ±0.03 eV)

reaction: type; heat of reaction (eV)
CCC1CN(CO)CCO1 + C = CC + CC1CN(CO)CCO1: exchange of groups with methane; 0.110
CCC1CN(CO)CCO1 + ClCl = CC(Cl)C1CN(CO)CCO1 + Cl: chlorination of a saturated carbon; -1.324
CCC1CN(CO)CCO1 + ClCl = CCC1(Cl)CN(CO)CCO1 + Cl: chlorination of a saturated carbon; -1.472
CCC1CN(CO)CCO1 = CCC1CN(C=O)CCO1 + [H][H]: loss of hydrogen from the alcohol; 0.079
CCC1CN(Cc2ccccc2)CCO1 + ClCl = CCC1CN(Cc2cccc(Cl)c2)CCO1 + Cl: chlorination of the aromatic ring; -1.243
CCC1CN(Cc2ccccc2)CCO1 + O[N+](=O)[O-] = CCC1CN(Cc2ccc([N+](=O)[O-])cc2)CCO1 + O: nitration of the aromatic ring with nitric acid; -1.251
CCC1CN(Cc2ccccc2)CCO1 + ClCl = CCC1CN(Cc2ccccc2Cl)CCO1 + Cl: chlorination of the aromatic ring; -1.257
CCC1CN(Cc2ccccc2)CCO1 + ClCl = CCC1CN(Cc2ccccc2)CC(Cl)O1 + Cl: chlorination of a saturated carbon; -1.356
CCC1CN(Cc2ccccc2)CCO1 + ClCl = CCC1CN(C(Cl)c2ccccc2)CCO1 + Cl: chlorination of a saturated carbon; -1.449
CCC1CN(Cc2ccccc2)CCO1 + C = CCC1CN(C)CCO1 + Cc1ccccc1: exchange of groups with methane; 0.189
CCC1CN(Cc2ccccc2)CCO1 + O[N+](=O)[O-] = CCC1CN(Cc2cccc([N+](=O)[O-])c2)CCO1 + O: nitration of the aromatic ring with nitric acid; -1.339
CCC1CN(N(C)C)CCO1 + ClCl = CCC1(Cl)CN(N(C)C)CCO1 + Cl: chlorination of a saturated carbon; -1.469
CCC1CN(N(C)C)CCO1 + ClCl = CN(C)N1CCOC(CCCl)C1 + Cl: chlorination of a saturated carbon; -1.271
CCC1CN(N(C)C)CCO1 + C = CC + CC1CN(N(C)C)CCO1: exchange of groups with methane; 0.113
CCC1CN(NC(C)=O)CCO1 + ClCl = CCC1OCCN(NC(C)=O)C1Cl + Cl: chlorination of a saturated carbon; -1.381
CCC1CN(NC(C)=O)CCO1 + C = CC + CCC1CN(NC=O)CCO1: exchange of groups with methane; 0.355
CCC1CN(NC(C)=O)CCO1 + ClCl = CCC1CN(NC(=O)CCl)CCO1 + Cl: chlorination of a saturated carbon; -1.124
CCC1CN(NC(C)=O)CCO1 + C = CC + CC(=O)NN1CCOC(C)C1: exchange of groups with methane; 0.092
CCC1CN(NC(C)=O)CCO1 + O = CC(=O)O + CCC1CN(N)CCO1: hydrolysis of the C(=O)-N bond; 0.139
CCC1CN(S(C)(=O)=O)CCO1 + ClCl = CCC1OCCN(S(C)(=O)=O)C1Cl + Cl: chlorination of a saturated carbon; -1.392
CCC1CN(S(C)(=O)=O)CCO1 + ClCl = CCC1CN(S(=O)(=O)CCl)CCO1 + Cl: chlorination of a saturated carbon; -1.001
CCC1CN(S(C)(=O)=O)CCO1 + C = CC + CC1CN(S(C)(=O)=O)CCO1: exchange of groups with methane; 0.113
CCC1CN(S)CCO1 + C = CC + CC1CN(S)CCO1: exchange of groups with methane; 0.113
CCC1CN(S)CCO1 + ClCl = CCC1CN(S)CC(Cl)O1 + Cl: chlorination of a saturated carbon; -1.349
CCC1CN(S)CCO1 + ClCl = CC(Cl)C1CN(S)CCO1 + Cl: chlorination of a saturated carbon; -1.209
CCC1CN(SC)CCO1 + ClCl = CSN1CCOC(C(C)Cl)C1 + Cl: chlorination of a saturated carbon; -1.323
CCC1CN(SC)CCO1 + ClCl = CCC1OCCN(SC)C1Cl + Cl: chlorination of a saturated carbon; -1.431
CCC1CN(SC)CCO1 + C = CC + CSN1CCOC(C)C1: exchange of groups with methane; 0.113
CCC1CN(c2ccccc2)CCO1 + O[N+](=O)[O-] = CCC1CN(c2ccccc2[N+](=O)[O-])CCO1 + O: nitration of the aromatic ring with nitric acid; -1.113
CCC1CN(c2ccccc2)CCO1 + ClCl = CCC1CN(c2ccccc2Cl)CCO1 + Cl: chlorination of the aromatic ring; -1.234
CCC1CN(c2ccccc2)CCO1 + O[N+](=O)[O-] = CCC1CN(c2ccc([N+](=O)[O-])cc2)CCO1 + O: nitration of the aromatic ring with nitric acid; -1.394
CCC1CN(c2ccccc2)CCO1 + C = CC + CC1CN(c2ccccc2)CCO1: exchange of groups with methane; 0.113
CCC1CN(c2ccccc2)CCO1 + ClCl = CC(Cl)C1CN(c2ccccc2)CCO1 + Cl: chlorination of a saturated carbon; -1.303
CCC1CN(c2ccccc2)CCO1 + ClCl = CCC1CN(c2ccc(Cl)cc2)CCO1 + Cl: chlorination of the aromatic ring; -1.272
CCC1CN(c2ccccc2)CCO1 + ClCl = CCC1(Cl)CN(c2ccccc2)CCO1 + Cl: chlorination of a saturated carbon; -1.478
CCC1CNCCO1 + ClCl = ClCCC1CNCCO1 + Cl: chlorination of a saturated carbon; -1.220
CCC1CNCCO1 + ClCl = CC(Cl)C1CNCCO1 + Cl: chlorination of a saturated carbon; -1.340
CCC1CNCCO1 + C = CC + CC1CNCCO1: exchange of groups with methane; 0.111
CCN1CCOC(Br)C1 + ClCl = CC(Cl)N1CCOC(Br)C1 + Cl: chlorination of a saturated carbon; -1.564
CCN1CCOC(Br)C1 + C = CC + CN1CCOC(Br)C1: exchange of groups with methane; 0.158
CCN1CCOC(Br)C1 + N = CCN1CCOC(N)C1 + Br: exchange of bromine for amino; -0.025
CCN1CCOC(Br)C1 + ClCl = CCN1CCOC(Cl)(Br)C1 + Cl: chlorination of a saturated carbon; -1.191
CCN1CCOC(Br)C1 = CCN1C=COCC1 + Br: loss of hydrogen bromide; 0.630
CCN1CCOC(Br)C1 + Cl = CCN1CCOC(Cl)C1 + Br: exchange of bromine for chlorine; 0.076
CCN1CCOC(C(=O)O)C1 + ClCl = CC(Cl)N1CCOC(C(=O)O)C1 + Cl: chlorination of a saturated carbon; -1.445
CCN1CCOC(C(=O)O)C1 = CCN1CCOCC1 + O=C=O: loss of carbon dioxide; -0.249
CCN1CCOC(C(=O)O)C1 + CN = CCN1CCOC(C(=O)NC)C1 + O: condensation of the acid with methylamine; -0.432
CCN1CCOC(C(=O)O)C1 + ClCl = CCN1CC(C(=O)O)OCC1Cl + Cl: chlorination of a saturated carbon; -1.484
CCN1CCOC(C(=O)O)C1 + CO = CCN1CCOC(C(=O)OC)C1 + O: esterification with methanol; -0.152
CCN1CCOC(C(=O)O)C1 + C = CCN1CCOC(C)C1 + O=CO: exchange of groups with methane; 0.260
CCN1CCOC(C(=O)OC)C1 + C = CC + COC(=O)C1CN(C)CCO1: exchange of groups with methane; 0.156
CCN1CCOC(C(=O)OC)C1 + ClCl = CCN1CCOC(C(=O)OC)C1Cl + Cl: chlorination of a saturated carbon; -1.461
CCN1CCOC(C(=O)OC)C1 + ClCl = CCN1CC(Cl)OC(C(=O)OC)C1 + Cl: chlorination of a saturated carbon; -1.300
CCN1CCOC(C(=O)OC)C1 + O = CCN1CCOC(C(=O)O)C1 + CO: hydrolysis of the C(=O)-O bond; 0.152